## Computed vibrations (gas phase, harmonic)

### CN(C)/C=C/C=C\C=O, C7H11NO

Frequencies (harmonic, cm-1): 61, 94, 98, 148, 179, 203, 216, 238, 330, 349, 376, 466, 492, 571, 758, 840, 868, 882, 959, 970, 1010, 1027, 1090, 1128, 1130, 1144, 1167, 1233, 1262, 1323, 1357, 1409, 1431, 1453, 1466, 1482, 1493, 1498, 1517, 1532, 1613, 1667, 1725, 2926, 3001, 3006, 3090, 3098, 3129, 3136, 3142, 3156, 3184, 3239
Zero-point energy: 4.610 eV
Entropy at 298.15 K (vibrations below 60 cm^-1 counted as 60): 416.6 J/(mol K)
Rotational constants (GHz): 3.873, 0.718, 0.613

### CN(C)/C=C\C=C\C=O, C7H11NO

Frequencies (harmonic, cm-1): 52, 82, 100, 128, 181, 210, 232, 285, 310, 325, 384, 462, 515, 566, 749, 787, 848, 858, 957, 995, 1024, 1051, 1092, 1129, 1144, 1167, 1173, 1229, 1293, 1308, 1334, 1410, 1423, 1454, 1463, 1493, 1493, 1503, 1522, 1536, 1641, 1668, 1734, 2895, 2996, 3002, 3090, 3095, 3135, 3139, 3160, 3178, 3180, 3191
Zero-point energy: 4.611 eV
Entropy at 298.15 K (vibrations below 60 cm^-1 counted as 60): 417.6 J/(mol K)
Rotational constants (GHz): 5.422, 0.568, 0.521

### C#CCOc1cc(O)cc(B(O)O)c1F, C9H8BFO4

Frequencies (harmonic, cm-1): 32, 50, 56, 73, 127, 149, 162, 202, 254, 300, 313, 315, 344, 357, 366, 389, 430, 473, 486, 533, 566, 611, 633, 634, 645, 667, 686, 690, 749, 779, 883, 890, 907, 973, 993, 1028, 1032, 1055, 1071, 1164, 1196, 1226, 1253, 1277, 1326, 1339, 1395, 1418, 1423, 1499, 1510, 1518, 1649, 1664, 2187, 3046, 3104, 3182, 3220, 3463, 3842, 3861, 3869
Zero-point energy: 4.435 eV
Entropy at 298.15 K (vibrations below 60 cm^-1 counted as 60): 503.0 J/(mol K)
Rotational constants (GHz): 0.871, 0.376, 0.268

### CC(=O)Oc1cc2cccc([N+](=O)[O-])c2[nH]1, C10H8N2O4

Frequencies (harmonic, cm-1): 32, 53, 72, 87, 112, 142, 167, 192, 262, 310, 320, 354, 382, 451, 485, 514, 516, 561, 579, 590, 640, 661, 671, 748, 750, 761, 798, 825, 826, 878, 928, 931, 985, 1006, 1009, 1047, 1071, 1080, 1169, 1178, 1205, 1227, 1241, 1323, 1352, 1373, 1391, 1412, 1455, 1480, 1487, 1495, 1529, 1579, 1599, 1628, 1688, 1837, 3068, 3144, 3187, 3193, 3210, 3233, 3315, 3668
Zero-point energy: 4.740 eV
Entropy at 298.15 K (vibrations below 60 cm^-1 counted as 60): 487.7 J/(mol K)
Rotational constants (GHz): 1.128, 0.309, 0.243